Conformers of O=C(CCCl)O/N=C\Oc1ccccc1 (computed, gas phase, atoms numbered as in the SMILES, hydrogens last, ±0.1 kcal/mol)

conformer: shape, energy above the lowest (kcal/mol)
- 1: O1-C2-C3-C4 0°; C2-C3-C4-Cl5 180°; O1-C2-O6-N7 180°; C2-O6-N7-C8 179°; N7-C8-O9-C10 170°, 0.00
- 2: O1-C2-C3-C4 -32°; C2-C3-C4-Cl5 -71°; O1-C2-O6-N7 -4°; C2-O6-N7-C8 173°; N7-C8-O9-C10 170°, 0.13
- 3: O1-C2-C3-C4 -39°; C2-C3-C4-Cl5 -70°; O1-C2-O6-N7 -5°; C2-O6-N7-C8 167°; N7-C8-O9-C10 173°, 0.19
- 4: O1-C2-C3-C4 -8°; C2-C3-C4-Cl5 -177°; O1-C2-O6-N7 -4°; C2-O6-N7-C8 124°; N7-C8-O9-C10 -35°, 0.49
- 5: O1-C2-C3-C4 -136°; C2-C3-C4-Cl5 61°; O1-C2-O6-N7 1°; C2-O6-N7-C8 175°; N7-C8-O9-C10 -180°, 1.44